Tautomers (calculated, isolated molecules, 298.15 K, ±0.03 eV):

tautomer A	tautomer B	ΔH (A to B) (eV)	ΔG (A to B) (eV)	B at equilibrium (%)
OC=C(CO)N=C(O)c1ccccc1	O=CC(CO)NC(=O)c1ccccc1	-0.550	-0.583	>99
O=C(NC(=CO)CO)c1ccccc1	O=CC(CO)NC(=O)c1ccccc1	-0.378	-0.380	>99
O=CC(CO)N=C(O)c1ccccc1	O=CC(CO)NC(=O)c1ccccc1	-0.559	-0.571	>99